## Computed reaction enthalpies from bond strengths (isolated molecules, 298.15 K, bond dissociation enthalpies in kcal/mol, ±0.5 kcal/mol)

C(=Nc1ccncc1)c1ccccc1 + hydrogen chloride, Cl → Clc1ccncc1 + N=Cc1ccccc1: ΔH 8.6 kcal/mol
  broken: C-N in C(=Nc1ccncc1)c1ccccc1 93.0, Cl-H in hydrogen chloride, Cl 103.0
  formed: C-Cl in Clc1ccncc1 96.0, N-H in N=Cc1ccccc1 91.4

CC(=C=O)c1ccc(N)cc1 + chlorine, ClCl → CC(=C=O)c1ccc(N)c(Cl)c1 + hydrogen chloride, Cl: ΔH -30.7 kcal/mol
  broken: C-H in CC(=C=O)c1ccc(N)cc1 113.1, Cl-Cl in chlorine, ClCl 57.8
  formed: C-Cl in CC(=C=O)c1ccc(N)c(Cl)c1 98.6, H-Cl in hydrogen chloride, Cl 103.0

CC(=O)NCOC(C)=S + hydrogen fluoride, F → CC(=O)NF + COC(C)=S: ΔH 63.9 kcal/mol
  broken: N-C in CC(=O)NCOC(C)=S 98.9, F-H in hydrogen fluoride, F 136.3
  formed: N-F in CC(=O)NF 71.9, C-H in COC(C)=S 99.4

COC(=O)CC=[N+]=[N-] + chlorine, ClCl → [N-]=[N+]=CCC(=O)OCCl + hydrogen chloride, Cl: ΔH -26.4 kcal/mol
  broken: C-H in COC(=O)CC=[N+]=[N-] 99.7, Cl-Cl in chlorine, ClCl 57.8
  formed: C-Cl in [N-]=[N+]=CCC(=O)OCCl 80.9, H-Cl in hydrogen chloride, Cl 103.0

CCC(Br)c1ccncc1 + water, O → Oc1ccncc1 + CCCBr: ΔH 8.2 kcal/mol
  broken: C-C in CCC(Br)c1ccncc1 100.9, O-H in water, O 118.6
  formed: C-O in Oc1ccncc1 112.4, C-H in CCCBr 98.9